Reaction energies (calculated, gas phase, 298.15 K, ±3 kJ/mol)

{"reaction": "O=C(O)N(CCO)C1CC1 + hydrogen, [H][H] ⇌ CCCN(CCO)C(=O)O", "type": "opening of the three-membered ring with hydrogen", "reaction_enthalpy_kj_per_mol": -155.9, "delta_g_kj_per_mol": -124.9}
{"reaction": "CC(C)CP[N+](=O)[O-] + chlorine, ClCl ⇌ CC(C)(Cl)CP[N+](=O)[O-] + hydrogen chloride, Cl", "type": "chlorination of a saturated carbon", "reaction_enthalpy_kj_per_mol": -137.3, "delta_g_kj_per_mol": -132.0}
{"reaction": "CSC1CCN(C(=O)O)C1 + hydrogen peroxide, OO ⇌ CS(=O)C1CCN(C(=O)O)C1 + water, O", "type": "oxidation of the sulfur atom with hydrogen peroxide", "reaction_enthalpy_kj_per_mol": -217.5, "delta_g_kj_per_mol": -209.7}